**Geometry, computed (gas phase, Å, at the energy minimum)**

ClC/C=C/OCCl, C4H6Cl2O:

13
ClC/C=C/OCCl C4H6Cl2O
C -1.0446 -0.0138 1.9384
C 0.4919 0.0117 -0.4303
H 0.5350 -0.1632 -2.5620
H 1.0845 0.1475 0.4624
C 1.1909 0.0950 -1.7361
H -1.4018 -0.4011 -1.2803
C -0.8169 -0.2376 -0.3871
Cl 1.7802 1.7679 -2.0517
H -0.4244 0.8773 1.8772
H -1.8560 0.1049 2.6440
O -1.6122 -0.3301 0.7157
H 2.0767 -0.5318 -1.7672
Cl -0.0034 -1.3266 2.5769

Rotational constants (GHz): 3.971, 0.654, 0.613

ClC/C=C/OCc1ccco1, C8H9ClO2:

20
ClC/C=C/OCc1ccco1 C8H9ClO2
H -0.5484 1.1611 -2.4972
H -0.9252 0.5244 1.1051
H 0.2286 0.4808 3.3599
H -1.7376 -1.5658 -0.1600
C -0.2091 -0.5984 -1.3639
C 0.6715 1.7400 0.4207
C 0.1817 1.4030 2.7892
C -0.8478 -1.6333 -0.7614
H 1.0990 1.9650 2.9362
H 1.5037 2.3751 0.6937
H 1.7492 -2.9038 -2.3299
C -0.1032 -2.8119 -1.0866
C -0.4808 0.8574 -1.4553
C 0.9298 -2.3953 -1.8573
Cl -1.1338 2.3665 3.5660
O 0.5690 1.6596 -0.9231
C -0.0944 1.1659 1.3528
H -1.4259 1.0845 -0.9597
O 0.8800 -1.0514 -2.0443
H -0.3063 -3.8234 -0.7849

Rotational constants (GHz): 2.017, 0.408, 0.369

ClCCO/C=C/Oc1ccccc1, C10H11ClO2:

24
ClCCO/C=C/Oc1ccccc1 C10H11ClO2
O -0.7056 0.4135 1.3490
C 3.0027 -0.9672 0.1080
H 0.9364 0.5654 0.0609
H 4.1628 -2.7349 -0.2980
H -4.5856 1.7010 -1.9118
C 4.3166 -1.6995 -0.0129
H -2.7347 1.7891 1.9655
H 0.5310 -1.6710 2.1642
H -0.8536 -0.3046 -1.2527
C 1.0439 -1.1195 1.3914
C -1.6853 0.7243 0.4413
C -3.7752 1.4266 -1.2525
C -2.7147 0.6675 -1.7255
C -3.7869 1.8287 0.0819
C -2.7462 1.4830 0.9295
Cl 5.2995 -0.9250 -1.2778
H 3.1697 0.0749 0.3927
H 2.4636 -0.9885 -0.8430
H -4.6085 2.4179 0.4635
H -2.6983 0.3430 -2.7564
O 2.2647 -1.6404 1.1099
H 4.8751 -1.6536 0.9162
C -1.6638 0.3065 -0.8838
C 0.4923 -0.0372 0.8405

Rotational constants (GHz): 1.736, 0.219, 0.201

ClCCO/C=C\Oc1ccccc1, C10H11ClO2:

24
ClCCO/C=C\Oc1ccccc1 C10H11ClO2
C 2.0418 -2.8030 0.5695
C 1.2791 -0.9463 -0.7771
C -0.4614 2.4285 -1.3450
C 1.7413 -2.0820 1.7234
C 1.8074 -2.2318 -0.6726
C -2.2637 1.8672 0.1312
H -0.2321 3.0035 -2.2295
H 1.0797 -0.5121 -1.7457
H 2.4498 -3.8004 0.6417
H 1.9158 -2.5197 2.6958
C 1.2203 -0.8009 1.6368
H 1.5103 1.7598 -1.2672
H -3.2045 2.3512 0.3800
C 0.5374 1.7318 -0.7958
Cl -3.1923 -0.4276 1.1665
H -1.5879 1.9323 0.9794
C -2.5135 0.4221 -0.2443
O -1.7560 2.5916 -0.9865
O 0.4527 1.0247 0.3808
H -1.5968 -0.0900 -0.5176
H -3.2343 0.3495 -1.0527
H 2.0288 -2.7851 -1.5743
H 0.9814 -0.2259 2.5195
C 0.9968 -0.2374 0.3839

Rotational constants (GHz): 0.955, 0.472, 0.361

ClCCO/C=C\c1ccccc1, C10H11ClO:

23
ClCCO/C=C\c1ccccc1 C10H11ClO
C -2.6247 -1.6439 2.0790
C 2.6637 1.4753 -0.6064
C -0.0730 -0.7714 -1.2326
O 1.7007 0.4930 -0.2589
H 3.2446 1.1557 -1.4744
H 1.5639 0.0523 -2.2770
H -2.3320 -2.1216 -1.2592
H -1.2051 -0.5825 3.2871
Cl 3.1924 4.0176 -1.3163
C -0.6023 -0.6241 1.2357
H -3.2831 -1.8708 2.9054
C 1.9727 2.7930 -0.8889
H 1.2834 2.7069 -1.7241
C -0.9070 -1.0497 -0.0650
H 1.4385 3.1453 -0.0121
C 1.0650 -0.0716 -1.3219
H -3.8375 -2.6447 0.6154
C -2.9351 -2.0774 0.7948
H 3.3321 1.5730 0.2447
H 0.3028 -0.0672 1.4161
H -0.4183 -1.1856 -2.1707
C -2.0850 -1.7822 -0.2616
C -1.4566 -0.9192 2.2910

Rotational constants (GHz): 2.365, 0.277, 0.262

ClCCO/C=C/c1cccs1, C8H9ClOS:

20
ClCCO/C=C/c1cccs1 C8H9ClOS
C -0.7612 1.5256 -0.2004
H -0.0332 0.1651 2.0631
H 2.6734 -3.3144 1.2460
H -2.2424 4.6425 0.5456
H 1.0886 -4.1125 1.2894
C -1.1152 2.1316 -1.3790
C 1.7741 -3.5330 0.6801
H 0.1061 -0.2793 -0.9858
S -1.1802 2.5291 1.1410
O 0.7842 -1.5186 1.3378
C -1.8265 3.7462 0.1184
Cl 2.2388 -4.5315 -0.7176
H -2.0692 4.0304 -2.0037
H -0.9401 1.6747 -2.3417
C -1.7251 3.4027 -1.1968
H 0.2263 -2.4972 -0.3969
C -0.1195 0.2290 -0.0588
C 0.1853 -0.3236 1.1234
H 1.8134 -1.7014 -0.4476
C 1.1225 -2.2654 0.1834

Rotational constants (GHz): 3.002, 0.249, 0.230